**Computed heats of reaction (gas phase, 298.15 K, ±2 kJ/mol)**

reaction	type	heat of reaction (kJ/mol)	ΔG (kJ/mol)
C=CCCC[SiH3] + [H][H] = CCCCC[SiH3]	hydrogenation of the C=C bond	-123.3	-87.3
C=CCCC[SiH3] + C = C=C + CCCC[SiH3]	exchange of groups with methane	21.3	17.8
C=CCCC[SiH3] + Br = [SiH3]CCCCCBr	addition of hydrogen bromide to the C=C bond	-70.8	-26.1
C=CCCC[SiH3] + ClCl = C=CC(Cl)CC[SiH3] + Cl	chlorination of a saturated carbon	-129.2	-126.9
C=CCCC[SiH3] + ClCl = C=CCC(Cl)C[SiH3] + Cl	chlorination of a saturated carbon	-131.7	-127.4
C=CCCC[SiH3] + BrBr = [SiH3]CCCC(Br)CBr	addition of bromine to the C=C bond	-125.6	-76.4
C=CCCC[SiH3] + Cl = CC(Cl)CCC[SiH3]	addition of hydrogen chloride to the C=C bond	-74.8	-28.7
C=CCCC[SiH3] + C=CC=C = [SiH3]CCCC1CC=CCC1	Diels-Alder reaction with 1,3-butadiene	-164.2	-102.3